## Calculated isomers (isolated molecules, 298.15 K)

### C12H19N5O4S (±0.3 kcal/mol)

| isomer | ΔH relative to the lowest isomer listed (kcal/mol) |
| --- | --- |
| CN[C@@H]1[C@@H]2[C@H](CCO[C@@]2(C(=O)O)N(C)c2nnon2)C[C@@H]1S | 0.0 |
| CN[C@@H]1[C@@H]2[C@@H](CCO[C@]2(C(=O)O)N(C)c2nnon2)C[C@@H]1S | 0.4 |
| CN[C@@H]1[C@@H]2[C@@H](CCO[C@]2(C(=O)O)N(C)c2nnon2)C[C@H]1S | 2.5 |
| CN[C@@H]1[C@@H]2[C@H](CCO[C@]2(C(=O)O)N(C)c2nnon2)C[C@H]1S | 2.7 |

### C12H10O3 (±0.7 kcal/mol)

| isomer | ΔH relative to the lowest isomer listed (kcal/mol) |
| --- | --- |
| C#CC(=O)CCC(=O)Oc1ccccc1 | 0.0 |
| C#CCC(=O)C(=O)c1ccc(OC)cc1 | 17.6 |

### C5H7F2N3O (±0.5 kcal/mol)

| isomer | ΔH relative to the lowest isomer listed (kcal/mol) |
| --- | --- |
| N#C[C@@](N)(CC(N)=O)C(F)F | 0.0 |
| N#CCNC(=O)[C@@H](N)C(F)F | 5.1 |
| CCOC(F)(F)c1cn[nH]n1 | 27.2 |
| CCN(c1nnco1)C(F)F | 28.4 |

### C19H26N2O2 (±0.3 kcal/mol)

| isomer | ΔH relative to the lowest isomer listed (kcal/mol) |
| --- | --- |
| COc1c(C#C[C@@H]2C[C@H](C(C)(C)C)[C@H]2C)cnc(C(C)=O)c1N | 0.0 |
| COc1c(C#C[C@@H]2C[C@@H](C(C)(C)C)[C@@H]2C)cnc(C(C)=O)c1N | 1.0 |
| COc1c(C#C[C@@H]2C[C@@H](C(C)(C)C)[C@H]2C)cnc(C(C)=O)c1N | 4.3 |

### C10H12ClNO4 (±0.7 kcal/mol)

| isomer | ΔH relative to the lowest isomer listed (kcal/mol) |
| --- | --- |
| CCOCOc1cnc(C(=O)OC)c(Cl)c1 | 0.0 |
| COC(CCl)(OC)c1ccc([N+](=O)[O-])cc1 | 56.5 |
| O=[N+]([O-])c1ccc(COCOCCCl)cc1 | 58.1 |

### C11H14O (±0.5 kcal/mol)

| isomer | ΔH relative to the lowest isomer listed (kcal/mol) |
| --- | --- |
| c1ccc(C[C@@H]2CCOC2)cc1 | 0.0 |
| C=C/C=C(\CC=C)C(=O)CC=C | 43.5 |

### C10H14O (±0.2 kcal/mol)

| isomer | ΔH relative to the lowest isomer listed (kcal/mol) |
| --- | --- |
| C#CC/C=C(\CCO)C1CC1 | 0.0 |
| C#CC/C=C(/CCO)C1CC1 | 0.8 |

### C8H5ClN2O2 (±0.6 kcal/mol)

| isomer | ΔH relative to the lowest isomer listed (kcal/mol) |
| --- | --- |
| COc1c(C#N)cnc(C=O)c1Cl | 0.0 |
| O=[N+]([O-])c1cccc2cc(Cl)[nH]c12 | 21.2 |
| O=[N+]([O-])c1cc2cccc(Cl)c2[nH]1 | 23.0 |